Conformers of CO[C@@]1(/C=N/O)C[C@H]2CCC[C@H](S(C)(=O)=O)[C@]2(CO)C1, computed (isolated molecules, atoms numbered as in the SMILES, hydrogens last, ±0.004 eV)

{"conformer": "1", "shape": "C1-O2-C3-C4 -64°; O2-C3-C4-N5 127°; C4-N5-O6-H25 -178°; C11-C12-S13-C14 149°; C12-C17-C18-O19 171°; C7 on C8 equatorial; S13 on C12 axial; C18 on C17 axial; C20 on C17 equatorial; hydrogen bond O19-H···O2 1.84 Å", "relative_energy_ev": 0.000}
{"conformer": "2", "shape": "C1-O2-C3-C4 -63°; O2-C3-C4-N5 124°; C4-N5-O6-H25 -179°; C11-C12-S13-C14 55°; C12-C17-C18-O19 168°; hydrogen bond O19-H···O2 1.85 Å", "relative_energy_ev": 0.041}
{"conformer": "3", "shape": "C1-O2-C3-C4 71°; O2-C3-C4-N5 2°; C4-N5-O6-H25 -179°; C11-C12-S13-C14 150°; C12-C17-C18-O19 -63°; C7 on C8 equatorial; S13 on C12 axial; C18 on C17 axial; C20 on C17 equatorial", "relative_energy_ev": 0.066}
{"conformer": "4", "shape": "C1-O2-C3-C4 74°; O2-C3-C4-N5 132°; C4-N5-O6-H25 -179°; C11-C12-S13-C14 151°; C12-C17-C18-O19 -64°; C7 on C8 equatorial; S13 on C12 axial; C18 on C17 axial; C20 on C17 equatorial", "relative_energy_ev": 0.098}
{"conformer": "5", "shape": "C1-O2-C3-C4 -64°; O2-C3-C4-N5 -12°; C4-N5-O6-H25 179°; C11-C12-S13-C14 55°; C12-C17-C18-O19 168°; hydrogen bond O19-H···O2 1.83 Å", "relative_energy_ev": 0.132}